Electron affinities of radicals (computed, gas phase, 298.15 K, from a machine-learned potential, ±2 kJ/mol):

| radical | anion | electron affinity (kJ/mol) |
| --- | --- | --- |
| C[N]C1CCCC1CCO[Si](C)(C)C | C[N-]C1CCCC1CCO[Si](C)(C)C | 94.5 |
| CC[CH]C(=O)N(C)CC1CC1 | CC[CH-]C(=O)N(C)CC1CC1 | 148.2 |
| CC(=O)[C]1CCOCC1 | CC(=O)[C-]1CCOCC1 | 159.2 |
| CC(=O)[CH]C(C)=CS | CC(=O)[CH-]C(C)=CS | 183.7 |
| [CH2]C(=O)C1CCOCC1 | [CH2-]C(=O)C1CCOCC1 | 195.1 |
| CC(=O)CC(C)=C[S] | CC(=O)CC(C)=C[S-] | 234.7 |
| C#CCNS(=O)(=O)[CH]Cl | C#CCNS(=O)(=O)[CH-]Cl | 236.3 |
| CC(C)(C)C(=O)C=CC([O])C1CCC1 | CC(C)(C)C(=O)C=CC([O-])C1CCC1 | 248.9 |
| C#CC[N]S(=O)(=O)CCl | C#CC[N-]S(=O)(=O)CCl | 339.4 |
| [C]#CCNS(=O)(=O)CCl | [C-]#CCNS(=O)(=O)CCl | 363.5 |
| NCC([N]C(=O)c1ccccc1)[N+](=O)[O-] | NCC([N-]C(=O)c1ccccc1)[N+](=O)[O-] | 366.5 |